Reaction enthalpies from bond strengths (calculated, isolated molecules, 298.15 K, bond dissociation enthalpies in kJ/mol, machine-learned potential, ±3 kJ/mol)

COC(=O)c1cccc2ccc(OC(C)=O)cc12 + O -> COC(=O)c1cccc2ccc(O)cc12 + CC(=O)O
Broken: C-O in COC(=O)c1cccc2ccc(OC(C)=O)cc12 419.7, O-H in O 496.4
Formed: C-O in COC(=O)c1cccc2ccc(O)cc12 471.8, O-H in CC(=O)O 457.3
ΔH = 916.1 - 929.1 = -13.0 kJ/mol

COc1ccc2cccc(C3CC3)c2c1 + Br -> CBr + Oc1ccc2cccc(C3CC3)c2c1
Broken: C-O in COc1ccc2cccc(C3CC3)c2c1 263.7, Br-H in Br 364.7
Formed: C-Br in CBr 293.5, O-H in Oc1ccc2cccc(C3CC3)c2c1 355.6
ΔH = 628.4 - 649.1 = -20.7 kJ/mol